Reaction enthalpies from bond strengths (computed, gas phase, 298.15 K, bond dissociation enthalpies in kcal/mol, ±0.4 kcal/mol)

CNC(=O)CCC#N + [H][H] -> CNC(C)=O + CC#N; broken C-C in CNC(=O)CCC#N 80.0, H-H in [H][H] 104.1; formed C-H in CNC(C)=O 98.5, C-H in CC#N 96.3; ΔH 184.1 - 194.8 = -10.7 kcal/mol

CN(CO)N=O + O -> O=NO + CNCO; broken N-N in CN(CO)N=O 46.1, O-H in O 118.6; formed N-O in O=NO 49.6, N-H in CNCO 95.6; ΔH 164.7 - 145.2 = 19.5 kcal/mol